# Computed bonds broken and formed (gas phase, 298.15 K, bond dissociation enthalpies in kJ/mol, ±2 kJ/mol)

CS(=O)CC(=O)OCC1CO1 + O (water) -> OC1CO1 (hydroxyoxirane) + COC(=O)CS(C)=O
Broken: C-C in CS(=O)CC(=O)OCC1CO1 401, O-H in O (water) 496
Formed: C-O in OC1CO1 (hydroxyoxirane) 442, C-H in COC(=O)CS(C)=O 419
ΔH = 897 - 861 = 36 kJ/mol